## Geometry, calculated (gas phase, Å, at the energy minimum)

### N[C@@H](S)C(=O)NCS, C3H8N2OS2

Rotational constants (GHz): 3.374, 0.656, 0.593

16
N[C@@H](S)C(=O)NCS C3H8N2OS2
C -2.1301 0.3391 -0.5441
H 2.2846 1.8644 0.5311
H -2.3569 1.0335 1.6829
S 2.8857 0.7709 0.0434
N -0.8080 -0.2185 -0.4782
H 2.1974 -2.1762 -0.1417
C 0.1611 0.4352 0.1961
C 1.4675 -0.3418 0.3536
H -2.6949 -0.1678 -1.3206
H -2.0499 1.3941 -0.7849
H 1.7663 -1.2726 -1.4291
N 1.5079 -1.5219 -0.4820
S -3.1016 0.1681 0.9849
H -0.6387 -1.1907 -0.6809
H 1.4991 -0.6634 1.3945
O 0.0103 1.5475 0.6752

### C=C(CO/C=C\Oc1ccccc1)CC(C)=O, C14H16O3

Rotational constants (GHz): 0.939, 0.240, 0.207

33
C=C(CO/C=C\Oc1ccccc1)CC(C)=O C14H16O3
C -0.9207 0.4642 -1.3092
C 2.6196 0.8738 -1.3449
O 0.3726 0.4018 -0.8575
C 3.5025 0.5939 -3.5730
C -2.5281 -0.2171 2.0972
O -1.6068 -1.2733 0.1249
H 1.9071 -1.2387 3.0112
C 1.2757 -0.5062 2.5185
H -3.5854 -1.4884 0.7233
H 1.5482 0.5036 2.8266
C -1.8768 -0.2925 -0.7731
O -0.5422 -1.8010 3.3540
H 4.6541 1.2476 -1.8808
H 2.7386 1.1393 -0.3042
C -2.5869 -1.3901 1.1577
H -2.3295 -2.3052 1.6843
H -1.1379 1.1919 -2.0783
H 2.1011 -0.0853 -5.0475
C 3.6827 0.9321 -2.2338
H -0.7441 0.8177 1.5302
C 1.1742 0.1174 -3.1302
C -1.1535 0.3021 2.4020
C -3.6377 0.3195 2.6034
H -1.1971 1.0335 3.2129
C -0.1715 -0.7799 2.8184
C 1.3685 0.4676 -1.7996
H -2.9109 -0.1534 -1.0662
H 0.2070 -0.2253 -3.4674
C 2.2495 0.1890 -4.0127
H -4.6150 -0.0503 2.3234
H -3.5979 1.1307 3.3170
H 1.4089 -0.5622 1.4365
H 4.3318 0.6430 -4.2632

### N[C@@]12CCCC[C@@H]1CC2, C8H15N

Rotational constants (GHz): 2.272, 1.650, 1.323

24
N[C@@]12CCCC[C@@H]1CC2 C8H15N
H 2.1859 -0.2294 -1.5363
H 2.1741 -0.9860 0.0441
H -1.2812 0.8845 1.8599
H -0.7942 -0.4937 -2.8026
H -0.5679 0.9953 -1.8698
C -0.6249 0.8413 0.9894
H 2.7311 1.3474 0.3535
H -0.9383 1.6415 0.3149
H -2.3079 -1.3959 -1.0340
H -0.3611 -1.5047 2.0251
H 0.2389 -1.8276 -1.0231
C -0.8385 -0.5098 0.3053
H 0.9229 2.0356 1.8969
C -0.7392 -0.0781 -1.7995
N -1.0842 -1.5220 1.3158
H -1.0663 -2.4455 0.9008
C -1.8877 -0.4129 -0.8188
H 1.1911 0.3101 2.0470
C 1.6485 -0.2612 -0.5855
C 0.2298 -0.7557 -0.8045
C 0.8327 1.0880 1.3643
C 1.6981 1.0965 0.1089
H -2.6965 0.3041 -0.6875
H 1.3347 1.8782 -0.5645

### N[C@@]12CCCC[C@H]1CC2, C8H15N

Rotational constants (GHz): 2.571, 1.580, 1.283

24
N[C@@]12CCCC[C@H]1CC2 C8H15N
C -0.4473 -0.5817 -0.4604
H -2.1804 -2.0273 -0.5715
H -0.7976 -2.5611 0.4213
H 2.6910 0.5330 -1.2151
C -1.3705 -1.6999 0.0785
C -1.7174 -0.7448 1.2623
C -0.3492 -0.0889 0.9893
C 0.9446 -0.7376 -1.0453
C 1.5785 1.2713 0.4771
H 2.0126 2.2711 0.4256
H -0.8198 1.1390 -1.5361
H 0.2256 1.6822 2.1236
C 1.6443 0.6318 -0.9241
H 1.2036 1.3214 -1.6491
H -1.6016 -0.1726 -2.0848
H -1.8704 -1.1896 2.2429
H -2.5496 -0.0975 1.0038
C 0.1670 1.3244 1.0944
H 2.2126 0.6907 1.1532
H 1.4985 -1.4868 -0.4737
H -0.4798 2.0135 0.5470
H 0.3898 -0.7393 1.4717
H 0.9287 -1.0587 -2.0899
N -1.3133 0.3075 -1.2410